## Bonds broken and formed (computed, isolated molecules, 298.15 K, bond dissociation enthalpies in kJ/mol, ±2 kJ/mol)

COC(=O)C1=CC(=O)OC1=O + [H][H] → COC=O + O=C1C=CC(=O)O1; broken C-C in COC(=O)C1=CC(=O)OC1=O 452, H-H in [H][H] 435; formed C-H in COC=O 416, C-H in O=C1C=CC(=O)O1 498; ΔH 887 - 914 = -27 kJ/mol

CC(=O)OCCS + ClCl → SCCl + CC(=O)OCCl; broken C-C in CC(=O)OCCS 349, Cl-Cl in ClCl 242; formed C-Cl in SCCl 318, C-Cl in CC(=O)OCCl 338; ΔH 591 - 656 = -65 kJ/mol